**Conformers of CC(=O)C[C@@H]1C(=O)NC(=O)[C@@H]1P(C)C (computed, gas phase, atoms numbered as in the SMILES, hydrogens last, from a machine-learned potential, ±0.4 kJ/mol)**

conformer	shape	ΔE (kJ/mol)
1	C1-C2-C4-C5 -164°; C2-C4-C5-C6 -173°; C9-C11-P12-C13 66°	0.00
2	C1-C2-C4-C5 138°; C2-C4-C5-C6 -74°; C9-C11-P12-C13 63°	8.23
3	C1-C2-C4-C5 -179°; C2-C4-C5-C6 -160°; C9-C11-P12-C13 161°	10.46
4	C1-C2-C4-C5 164°; C2-C4-C5-C6 60°; C9-C11-P12-C13 60°	13.95